## Bonds broken and formed (calculated, gas phase, 298.15 K, bond dissociation enthalpies in kJ/mol, ±2 kJ/mol)

CN(C)c1ncc(CN)cn1 + C (methane) -> CCc1cnc(N(C)C)nc1 + N (ammonia); broken C-N in CN(C)c1ncc(CN)cn1 304.7, C-H in C (methane) 438.0; formed C-C in CCc1cnc(N(C)C)nc1 322.7, N-H in N (ammonia) 448.6; ΔH 742.7 - 771.3 = -28.6 kJ/mol